Geometry and vibrations of C#CCOC(=O)CC#C, C7H6O2 (calculated, isolated molecules, Å, at the energy minimum)

Harmonic vibrations (cm^-1): 21, 56, 88, 149, 154, 266, 307, 313, 342, 414, 532, 580, 646, 655, 664, 686, 732, 916, 958, 981, 1004, 1021, 1058, 1211, 1238, 1269, 1372, 1413, 1455, 1502, 1818, 2192, 2195, 3063, 3074, 3103, 3120, 3465, 3468
Zero-point energy: 67.9 kcal/mol
Entropy at 298.15 K (vibrations below 60 cm^-1 counted as 60): 407.1 J/(mol K)
Rotational constants (GHz): 7.531, 0.662, 0.613

15
C#CCOC(=O)CC#C
C 2.238 -1.231 -3.195
C -1.613 0.850 2.395
C -2.456 1.534 2.914
C 0.440 -0.366 -0.261
H -0.535 -0.034 -2.112
C 0.471 0.082 -1.706
H 0.378 0.168 2.280
H -3.200 2.141 3.367
C -0.586 0.010 1.798
O 1.117 -1.219 0.241
C 1.441 -0.641 -2.515
H 0.681 1.152 -1.715
O -0.482 0.353 0.406
H -0.838 -1.045 1.892
H 2.945 -1.755 -3.789